Conformers of CC(=O)c1cc(F)ncc1/C=N/O, calculated (gas phase, atoms numbered as in the SMILES, hydrogens last, ±0.4 kJ/mol)

| conformer | shape | relative energy (kJ/mol) |
| --- | --- | --- |
| 1 | C1-C2-C4-C5 21°; C9-C10-C11-N12 27°; C11-N12-O13-H20 -178° | 0.0 |
| 2 | C1-C2-C4-C5 111°; C9-C10-C11-N12 165°; C11-N12-O13-H20 176° | 1.6 |
| 3 | C1-C2-C4-C5 142°; C9-C10-C11-N12 -32°; C11-N12-O13-H20 179° | 6.6 |